Electron affinities of radicals (computed, gas phase, 298.15 K, ±0.6 kcal/mol):

radical: anion, electron affinity (kcal/mol)
NC[N]S(=O)(=O)c1cccc(C2CC2)c1: NC[N-]S(=O)(=O)c1cccc(C2CC2)c1, 75.6